**Isomers, calculated (gas phase, 298.15 K)**

C14H13BClN5O3 (±1.4 kJ/mol)

isomer,enthalpy above the lowest of these (kJ/mol)
CC(=O)[C@@H](Cl)[C@H](c1cnncn1)c1cccc2n[nH]c(B(O)O)c12,0
CC(=O)[C@@H](Cl)[C@@H](c1cnncn1)c1cccc2n[nH]c(B(O)O)c12,9

C21H39N (±1.3 kJ/mol)

isomer,enthalpy above the lowest of these (kJ/mol)
CN[C@@H]1CCC[C@@H]2CC[C@H](C)CCC[C@]21CC1CCCCC1,0
CN[C@@H]1CCC[C@@H]2CC[C@@H](C)CCC[C@]21CC1CCCCC1,7
CN[C@@H]1CCC[C@H]2CC[C@@H](C)CCC[C@@]21CC1CCCCC1,9

C12H12N2 (±1 kJ/mol)

isomer,enthalpy above the lowest of these (kJ/mol)
N#C[C@@H]1C[C@H]1/C=C/c1ccc(N)cc1,0
N#C[C@@H]1C[C@@H]1/C=C/c1ccc(N)cc1,5
N#C[C@@H]1C[C@H]1/C=C\c1ccc(N)cc1,6
N#C[C@@H]1C[C@@H]1/C=C\c1ccc(N)cc1,11

C15H22O2 (±1.1 kJ/mol)

isomer,enthalpy above the lowest of these (kJ/mol)
CCO[C@H]1CC[C@@H](OCc2ccccc2)CC1,0
CCO[C@H]1CC[C@H](OCc2ccccc2)CC1,0

C15H27N3O2Si (±1.3 kJ/mol)

isomer,enthalpy above the lowest of these (kJ/mol)
COC(=O)c1n[nH]cc1N(C)[C@H]1CC[C@H]([Si](C)(C)C)CC1,0
COC(=O)c1n[nH]cc1N(C)[C@H]1CC[C@@H]([Si](C)(C)C)CC1,0

C8H16OS (±0.8 kJ/mol)

isomer,enthalpy above the lowest of these (kJ/mol)
CC(C)(C)[C@@H]1CO[C@@H](S)C1,0
CC(C)(C)[C@@H]1CO[C@H](S)C1,0

C5H7F2NO4 (±2 kJ/mol)

isomer,enthalpy above the lowest of these (kJ/mol)
COC(=O)N[C@@H](C(=O)O)C(F)F,0
CC(=O)O[C@@H](C[N+](=O)[O-])C(F)F,318

C15H21NO (±1.1 kJ/mol)

isomer,enthalpy above the lowest of these (kJ/mol)
c1cncc(O[C@@H]2CC[C@H]3CCCC[C@@H]3C2)c1,0
c1cncc(O[C@@H]2CC[C@H]3CCCC[C@H]3C2)c1,12
c1cncc(O[C@@H]2CC[C@@H]3CCCC[C@H]3C2)c1,27
c1cncc(O[C@@H]2CC[C@@H]3CCCC[C@@H]3C2)c1,36